Computed reaction thermochemistry (gas phase, 298.15 K, from a machine-learned potential, ±3 kJ/mol)

reaction	type	reaction enthalpy (kJ/mol)	ΔG (kJ/mol)
COOC1CCCC1C1CC1 + hydrogen ([H][H]) = CCCC1CCCC1OOC	opening of the three-membered ring with hydrogen	-147.4	-116.2
COOC1CCCC1C1CC1 + hydrogen ([H][H]) = methanol (CO) + OC1CCCC1C1CC1	reduction of the peroxide with hydrogen	-279.6	-295.9
COOC1CCCC1C1CC1 + chlorine (ClCl) = COOC1CCCC1(Cl)C1CC1 + hydrogen chloride (Cl)	chlorination of a saturated carbon	-131.8	-127.5
COOC1CCCC1C1CC1 + chlorine (ClCl) = COOC1(Cl)CCCC1C1CC1 + hydrogen chloride (Cl)	chlorination of a saturated carbon	-143.2	-139.1
CSCC1(F)CCCN1 + methane (C) = CC1(F)CCCN1 + dimethyl sulfide (CSC)	exchange of groups with methane	13.9	6.0
CSCC1(F)CCCN1 + chlorine (ClCl) = CSCC1(F)NCCC1Cl + hydrogen chloride (Cl)	chlorination of a saturated carbon	-119.9	-116.4
CSCC1(F)CCCN1 + chlorine (ClCl) = CSCC1(F)CCC(Cl)N1 + hydrogen chloride (Cl)	chlorination of a saturated carbon	-140.9	-136.7
CSCC1(F)CCCN1 + hydrogen peroxide (OO) = CS(=O)CC1(F)CCCN1 + water (O)	oxidation of the sulfur atom with hydrogen peroxide	-217.1	-210.0